Geometry (computed, isolated molecules, Å, at the energy minimum)

47
C16H25F3OS2
H -1.7725 -2.4353 -1.9358
H 0.6737 -1.5895 -3.5733
S 3.4503 -1.1483 -2.5601
C -1.5302 -2.4697 0.2062
C -0.9652 1.5618 1.9475
F -0.7597 3.6615 -0.9622
C 1.2489 0.3792 -1.7229
H 2.7461 -3.0642 -3.6558
C 0.0276 -0.4500 -1.2973
F -1.1980 2.1200 -2.3800
H -0.4057 3.9034 4.5551
H -1.9382 1.1356 2.1866
C 0.0065 1.7869 4.1849
C -1.7195 -0.9801 0.4490
H 1.2564 0.4711 -2.8087
H -0.9290 1.5415 4.6899
F -2.8036 3.2584 -1.5209
H 1.0921 1.1608 2.4379
C 2.3901 -2.6016 -2.7347
O -1.8184 1.8249 -0.2539
H 0.9779 -2.2686 -0.6790
H 2.5939 -3.2990 -1.9200
H 0.8295 1.5595 4.8626
H -2.5272 -0.6057 -0.1845
C -0.4545 -0.1703 0.1432
H 0.2049 1.9046 0.2096
C -1.6356 2.6973 -1.2492
H -2.4696 -2.9959 0.3813
H 1.1537 1.4003 -1.3568
C 0.8892 -2.3436 -2.8139
H 3.3084 0.6499 -1.1215
H -0.0282 -0.0669 3.0358
S -1.0599 3.3578 2.3100
H -0.7937 -0.1856 -1.9699
C 0.2705 -1.9611 -1.4603
H -0.8064 -2.8655 0.9259
H -2.0308 -0.8201 1.4823
H 1.0084 3.5936 3.5367
H 0.3439 -0.5063 0.8170
H -0.8397 -3.8019 -1.3420
C -1.0188 -2.7340 -1.1997
H 0.4245 -3.2716 -3.1574
H 2.5563 -0.7335 -0.3556
C 2.6110 -0.1709 -1.2892
C -0.6682 1.3120 0.4742
C 0.0038 3.2545 3.7849
C 0.1049 1.0046 2.8839

Structure: FC(F)(F)O[C@H]([C@H]1CCC[C@H]2CCSCC[C@@H]21)[C@H]1CCCS1

47
C16H25F3OS2
H 1.2862 1.1021 -1.3128
C 1.0414 -2.6154 -2.0900
C 0.5461 3.0916 -1.1273
C -0.0014 -3.1815 -3.0420
C -1.0845 1.9687 1.0980
F 3.3560 -2.7267 -0.1193
H -2.8745 1.6512 -0.0387
C -2.1188 3.5669 -0.6631
H 0.4983 3.8722 -0.3677
H -0.5457 0.1072 3.9530
H -0.4471 2.8198 1.3696
S -1.0165 3.1469 -2.0358
H -0.7200 -0.8408 1.1483
C 0.3165 -1.5870 -1.2297
F 2.7865 -3.6897 1.7239
H 0.2195 1.6542 3.6778
H 1.7071 1.8858 0.1973
H -2.0454 1.9640 3.0222
H -3.0036 2.9351 1.1523
H -0.3300 -2.4100 -3.7406
C -2.3401 2.4986 0.3990
H -2.1287 0.4345 2.1816
H 1.4238 -3.4171 -1.4595
H 0.3839 -4.0220 -3.6191
H 1.8846 -2.1599 -2.6109
C 0.8083 0.1275 2.2567
H -1.7284 4.4793 -0.2071
H -2.1042 -3.6923 -2.7089
H 1.2087 -0.7563 2.7454
O 1.3655 -2.3471 0.8207
C 1.0329 -1.1625 0.0503
H 1.9670 -0.6689 -0.2255
H 0.1643 -0.6813 -1.8180
H -3.0682 3.8218 -1.1346
C -0.2805 1.0194 0.1661
H 1.6548 0.7953 2.0838
C 0.8905 1.7347 -0.5157
H -0.9657 0.7035 -0.6241
F 3.2785 -1.5916 1.6915
H 1.3221 3.3849 -1.8334
C 0.1727 -0.2501 0.9229
C -0.2354 0.8012 3.1716
H -0.9600 -4.5552 -1.6672
C 2.6624 -2.5765 1.0212
C -1.4672 1.2763 2.4025
C -1.1687 -3.6084 -2.1619
S -1.3427 -2.3024 -0.9031

Structure: FC(F)(F)O[C@H]([C@H]1CCC[C@@H]2CCSCC[C@H]21)[C@H]1CCCS1

16
C4H7N3O2
C 0.0114 -0.5491 0.9385
O -0.2222 2.5018 -0.1471
N -0.2509 1.8909 0.9121
C 0.9631 -0.5124 -0.2614
H -1.5820 0.6035 1.8523
H -1.6218 0.5861 0.0615
H 1.5975 0.3730 -0.1976
H 1.6304 -1.3724 -0.2026
N -0.1193 -2.6170 -2.7349
H -0.0826 0.3897 -2.0863
H -0.5627 -1.4765 0.9251
C 0.2749 -0.4990 -1.5950
N 0.0528 -1.6186 -2.2106
O 0.3175 2.2319 1.9371
H 0.5836 -0.5256 1.8660
C -0.9896 0.5935 0.9429

Structure: [N-]=[N+]=CCCC[N+](=O)[O-]